**Computed reaction enthalpies from bond strengths (gas phase, 298.15 K, bond dissociation enthalpies in kcal/mol, ±0.5 kcal/mol)**

C=CC=[N+]=[N-] + hydrogen bromide, Br -> [N-]=[N+]=CBr + ethylene, C=C: ΔH 18.9 kcal/mol
  broken: C-C in C=CC=[N+]=[N-] 102.2, Br-H in hydrogen bromide, Br 87.2
  formed: C-Br in [N-]=[N+]=CBr 60.0, C-H in ethylene, C=C 110.5

COCC(=O)OCCl + hydrogen peroxide, OO -> methanol, CO + O=C(COO)OCCl: ΔH -2.8 kcal/mol
  broken: C-O in COCC(=O)OCCl 85.0, O-O in hydrogen peroxide, OO 50.1
  formed: C-O in methanol, CO 91.8, O-O in O=C(COO)OCCl 46.1